Bonds broken and formed, calculated (gas phase, 298.15 K, bond dissociation enthalpies in kcal/mol, machine-learned potential, ±0.5 kcal/mol):

O=C(O)CCOS(=O)(=O)O + F -> O=C(O)F + CCOS(=O)(=O)O; broken C-C in O=C(O)CCOS(=O)(=O)O 96.5, F-H in F 136.3; formed C-F in O=C(O)F 121.6, C-H in CCOS(=O)(=O)O 103.2; ΔH 232.8 - 224.8 = 8.0 kcal/mol